Conformers, computed (gas phase, atoms numbered as in the SMILES, hydrogens last, machine-learned potential, ±0.4 kJ/mol)

COC(=O)[C@H]1C=C[C@H](c2ccc(Cl)cc2)C=C1:

| conformer | shape | energy above the lowest (kJ/mol) |
| --- | --- | --- |
| 1 | C1-O2-C3-O4 1°; O2-C3-C5-C6 61°; C7-C8-C9-C10 -66° | 0.00 |
| 2 | C1-O2-C3-O4 1°; O2-C3-C5-C6 -22°; C7-C8-C9-C10 -68° | 2.57 |

COc1ccc([C@H]2C=C[C@@H](C(=O)OC)C=C2)cc1:

| conformer | shape | energy above the lowest (kJ/mol) |
| --- | --- | --- |
| 1 | C1-O2-C3-C4 -179°; C5-C6-C7-C8 107°; C9-C10-C11-O12 99°; C10-C11-O13-C14 177° | 0.00 |
| 2 | C1-O2-C3-C4 0°; C5-C6-C7-C8 108°; C9-C10-C11-O12 100°; C10-C11-O13-C14 176° | 0.18 |

COc1ccc([C@H]2C=C[C@H](C(=O)OC)C=C2)cc1:

| conformer | shape | energy above the lowest (kJ/mol) |
| --- | --- | --- |
| 1 | C1-O2-C3-C4 -180°; C5-C6-C7-C8 -62°; C9-C10-C11-O12 -115°; C10-C11-O13-C14 -178° | 0.00 |
| 2 | C1-O2-C3-C4 0°; C5-C6-C7-C8 125°; C9-C10-C11-O12 -1°; C10-C11-O13-C14 -180° | 0.07 |
| 3 | C1-O2-C3-C4 0°; C5-C6-C7-C8 -62°; C9-C10-C11-O12 -9°; C10-C11-O13-C14 179° | 0.51 |
| 4 | C1-O2-C3-C4 180°; C5-C6-C7-C8 108°; C9-C10-C11-O12 -127°; C10-C11-O13-C14 179° | 0.66 |
| 5 | C1-O2-C3-C4 -180°; C5-C6-C7-C8 -61°; C9-C10-C11-O12 66°; C10-C11-O13-C14 178° | 2.32 |